# Deprotonation enthalpies (computed, isolated molecules, 298.15 K, from a machine-learned potential, ±1.9 kJ/mol)

## C=CC=CCNC(C)=O

ion formed: atom; deprotonation enthalpy (kJ/mol)
C=CC=CC[N-]C(C)=O: N; 1490
C=CC=CCNC([CH2-])=O: C; 1563

## C=CC=CCS

C=CC=CC[S-]: S; 1465

## C=CC=CCS(C)(=O)=O

C=CC=C[CH-]S(C)(=O)=O: C; 1453
C=CC=CCS([CH2-])(=O)=O: C; 1523

## C=CC=CC[N+](=O)[O-]

C=CC=C[CH-][N+](=O)[O-]: C; 1411

## C=CCB(O)O

C=CCB([O-])O: O; 1494